Conformers (calculated, gas phase, atoms numbered as in the SMILES, hydrogens last, machine-learned potential, ±0.4 kJ/mol)

C[S@](=O)[C@@H](O)/C=C/Cc1ccccc1

conformer: shape | energy above the lowest (kJ/mol)
1: C1-S2-C4-O5 74°; S2-C4-O5-H19 33°; S2-C4-C6-C7 -113°; C6-C7-C8-C9 -1°; C7-C8-C9-C10 92°; hydrogen bond O5-H···O3 1.94 Å | 0.00
2: C1-S2-C4-O5 71°; S2-C4-O5-H19 37°; S2-C4-C6-C7 -111°; C6-C7-C8-C9 -117°; C7-C8-C9-C10 35°; hydrogen bond O5-H···O3 2.00 Å | 1.07
3: C1-S2-C4-O5 161°; S2-C4-O5-H19 -45°; S2-C4-C6-C7 -110°; C6-C7-C8-C9 -4°; C7-C8-C9-C10 -86°; hydrogen bond O5-H···O3 2.20 Å | 3.91
4: C1-S2-C4-O5 73°; S2-C4-O5-H19 34°; S2-C4-C6-C7 114°; C6-C7-C8-C9 117°; C7-C8-C9-C10 117°; hydrogen bond O5-H···O3 1.97 Å | 4.00
5: C1-S2-C4-O5 155°; S2-C4-O5-H19 -42°; S2-C4-C6-C7 108°; C6-C7-C8-C9 -119°; C7-C8-C9-C10 -110°; hydrogen bond O5-H···O3 2.11 Å | 4.43

C[S@](=O)[C@H](O)/C=C/F

1: C1-S2-C4-O5 70°; S2-C4-O5-H13 36°; S2-C4-C6-C7 119°; hydrogen bond O5-H···O3 2.00 Å | 0.00
2: C1-S2-C4-O5 72°; S2-C4-O5-H13 35°; S2-C4-C6-C7 -104°; hydrogen bond O5-H···O3 1.99 Å | 2.36
3: C1-S2-C4-O5 168°; S2-C4-O5-H13 -50°; S2-C4-C6-C7 -126°; hydrogen bond O5-H···O3 2.27 Å | 14.38
4: C1-S2-C4-O5 155°; S2-C4-O5-H13 -37°; S2-C4-C6-C7 103°; hydrogen bond O5-H···O3 2.00 Å | 15.64
5: C1-S2-C4-O5 -68°; S2-C4-O5-H13 -70°; S2-C4-C6-C7 136° | 19.22

C[S@](=O)[C@H](O)/C=C\F

1: C1-S2-C4-O5 70°; S2-C4-O5-H13 37°; S2-C4-C6-C7 -92°; hydrogen bond O5-H···O3 2.02 Å | 0.00
2: C1-S2-C4-O5 169°; S2-C4-O5-H13 -49°; S2-C4-C6-C7 -111°; hydrogen bond O5-H···O3 2.28 Å | 10.21
3: C1-S2-C4-O5 68°; S2-C4-O5-H13 38°; S2-C4-C6-C7 99°; hydrogen bond O5-H···O3 2.03 Å | 11.08
4: C1-S2-C4-O5 -64°; S2-C4-O5-H13 -93°; S2-C4-C6-C7 105° | 15.52

C[S@](=O)[C@H](O)/C=C/c1ccc(F)cc1

1: C1-S2-C4-O5 69°; S2-C4-O5-H19 37°; S2-C4-C6-C7 115°; C6-C7-C8-C9 -170°; hydrogen bond O5-H···O3 2.01 Å | 0.00
2: C1-S2-C4-O5 72°; S2-C4-O5-H19 35°; S2-C4-C6-C7 -93°; C6-C7-C8-C9 -3°; hydrogen bond O5-H···O3 2.00 Å | 1.44
3: C1-S2-C4-O5 72°; S2-C4-O5-H19 35°; S2-C4-C6-C7 -93°; C6-C7-C8-C9 -173°; hydrogen bond O5-H···O3 2.00 Å | 1.50
4: C1-S2-C4-O5 71°; S2-C4-O5-H19 36°; S2-C4-C6-C7 -90°; C6-C7-C8-C9 16°; hydrogen bond O5-H···O3 2.01 Å | 1.78